## Reaction enthalpies from bond strengths (calculated, isolated molecules, 298.15 K, bond dissociation enthalpies in kcal/mol, machine-learned potential, ±0.5 kcal/mol)

CS(=O)(=O)CNCC(N)=O + hydrogen, [H][H] → CS(=O)(=O)CN + acetamide, CC(N)=O: ΔH -13.0 kcal/mol
  broken: N-C in CS(=O)(=O)CNCC(N)=O 83.5, H-H in hydrogen, [H][H] 104.1
  formed: N-H in CS(=O)(=O)CN 102.1, C-H in acetamide, CC(N)=O 98.5

CS(=O)(=O)CNCC1CC1 + hydrogen sulfide, S → SCC1CC1 + CS(=O)(=O)CN: ΔH -1.7 kcal/mol
  broken: C-N in CS(=O)(=O)CNCC1CC1 81.8, S-H in hydrogen sulfide, S 90.9
  formed: C-S in SCC1CC1 72.3, N-H in CS(=O)(=O)CN 102.1